Calculated conformers (isolated molecules, atoms numbered as in the SMILES, hydrogens last, ±0.4 kJ/mol)

C#Cc1ncn(C#Cc2ccc3ccccc3c2)n1

conformer: shape; relative energy (kJ/mol)
1: differs in other angles; 0.00
2: differs in other angles; 0.01

C#Cc1ncn(CO)c1C(=O)O

conformer: shape | relative energy (kJ/mol)
1: C5-N6-C7-O8 -111°; N6-C7-O8-H17 -76°; N6-C9-C10-O11 -4°; C9-C10-O12-H18 1°; hydrogen bond O8-H···O11 1.99 Å | 0.00
2: C5-N6-C7-O8 -110°; N6-C7-O8-H17 -76°; N6-C9-C10-O11 -6°; C9-C10-O12-H18 178°; hydrogen bond O8-H···O11 2.00 Å | 2.03
3: C5-N6-C7-O8 -11°; N6-C7-O8-H17 -85°; N6-C9-C10-O11 2°; C9-C10-O12-H18 -1° | 21.87
4: C5-N6-C7-O8 -100°; N6-C7-O8-H17 67°; N6-C9-C10-O11 9°; C9-C10-O12-H18 -178° | 23.16
5: C5-N6-C7-O8 12°; N6-C7-O8-H17 82°; N6-C9-C10-O11 -2°; C9-C10-O12-H18 179° | 23.33

C#Cc1ncnc(F)c1OC

conformer: shape; relative energy (kJ/mol)
1: C7-C9-O10-C11 -67°; 0.00
2: C7-C9-O10-C11 42°; 0.36

C#Cc1ncncc1[C@@](C)(CC(=O)Nc1nnon1)[C@@H](S)CCO

conformer: shape | relative energy (kJ/mol)
1: C7-C8-C9-C10 3°; C8-C9-C11-C12 -44°; C9-C11-C12-O13 -71°; C11-C12-N14-C15 -170°; C12-N14-C15-N16 47° | 0.00
2: C7-C8-C9-C10 41°; C8-C9-C11-C12 -57°; C9-C11-C12-O13 -7°; C11-C12-N14-C15 -14°; C12-N14-C15-N16 39° | 4.48
3: C7-C8-C9-C10 38°; C8-C9-C11-C12 -55°; C9-C11-C12-O13 -2°; C11-C12-N14-C15 -177°; C12-N14-C15-N16 173° | 6.63
4: C7-C8-C9-C10 -180°; C8-C9-C11-C12 -65°; C9-C11-C12-O13 75°; C11-C12-N14-C15 -2°; C12-N14-C15-N16 -180° | 7.74
5: C7-C8-C9-C10 31°; C8-C9-C11-C12 -55°; C9-C11-C12-O13 -4°; C11-C12-N14-C15 -6°; C12-N14-C15-N16 -180° | 8.62

C#Cc1ncncc1C(N)=O

1: C7-C8-C9-N10 179°; C8-C9-N10-H15 0° | 0.00
2: C7-C8-C9-N10 -42°; C8-C9-N10-H15 -22° | 12.24

C#Cc1ncncc1[C@@H](O)[C@@H]1C[C@@H](C(F)F)N(C(N)=O)C1

1: C7-C8-C9-O10 -24°; C8-C9-O10-H26 -69°; C8-C9-C11-C12 -67°; C12-C13-C14-F15 -67°; C13-N17-C18-N19 -174° | 0.00
2: C7-C8-C9-O10 -21°; C8-C9-O10-H26 -76°; C8-C9-C11-C12 -70°; C12-C13-C14-F15 178°; C13-N17-C18-N19 22° | 3.03
3: C7-C8-C9-O10 -44°; C8-C9-O10-H26 -179°; C8-C9-C11-C12 178°; C12-C13-C14-F15 -67°; C13-N17-C18-N19 -167° | 3.23
4: C7-C8-C9-O10 -45°; C8-C9-O10-H26 -61°; C8-C9-C11-C12 179°; C12-C13-C14-F15 60°; C13-N17-C18-N19 23° | 5.84
5: C7-C8-C9-O10 -22°; C8-C9-O10-H26 76°; C8-C9-C11-C12 -67°; C12-C13-C14-F15 50°; C13-N17-C18-N19 -168° | 8.93